## Computed bond lengths and angles (gas phase, atoms numbered as in the SMILES, hydrogens last)

### O=C[C@H]1CC[C@@H]([N+](=O)[O-])c2c(ncnc2NO)C1

bond: length (Å)
- O1=C2: 1.206
- C2-C3: 1.512
- C3-C4: 1.528
- C4-C5: 1.528
- C5-C6: 1.530
- C6-N7: 1.524
- N7=O8: 1.215
- N7-O9: 1.228
- C6-C10: 1.507
- C10:C11: 1.386
- C11:N12: 1.348
- N12:C13: 1.323
- C13:N14: 1.332
- N14:C15: 1.334
- C15-N16: 1.366
- N16-O17: 1.402
- C11-C18: 1.497
- C18-C3: 1.540
- C15:C10: 1.414

angle: value (degrees)
- O1-C2-C3: 124.7
- C2-C3-C4: 112.1
- C2-C3-C18: 107.3
- C4-C3-C18: 113.4
- C3-C4-C5: 112.2
- C4-C5-C6: 112.7
- C5-C6-N7: 110.5
- C5-C6-C10: 118.7
- N7-C6-C10: 107.1
- C6-N7-O8: 118.8
- C6-N7-O9: 116.3
- O8-N7-O9: 124.9
- C6-C10-C11: 125.1
- C6-C10-C15: 119.1

### O=C[C@H]1CC[C@H]1[C@H](CNc1nnno1)CC(=O)c1ccccc1

bond: length (Å)
- O1=C2: 1.211
- C2-C3: 1.494
- C3-C4: 1.535
- C4-C5: 1.539
- C5-C6: 1.554
- C6-C7: 1.526
- C7-C8: 1.537
- C8-N9: 1.456
- N9-C10: 1.336
- C10:N11: 1.316
- N11:N12: 1.366
- N12:N13: 1.242
- N13:O14: 1.459
- C7-C15: 1.540
- C15-C16: 1.514
- C16=O17: 1.220
- C16-C18: 1.490
- C18:C19: 1.397
- C19:C20: 1.391
- C20:C21: 1.390
- C21:C22: 1.393
- C22:C23: 1.386
- C6-C3: 1.578
- O14:C10: 1.320
- C23:C18: 1.398

angle: value (degrees)
- O1-C2-C3: 123.8
- C2-C3-C4: 118.6
- C2-C3-C6: 119.8
- C4-C3-C6: 88.6
- C3-C4-C5: 88.9
- C4-C5-C6: 89.3
- C5-C6-C7: 112.6
- C5-C6-C3: 86.8
- C7-C6-C3: 117.0
- C6-C7-C8: 108.1
- C6-C7-C15: 112.3
- C8-C7-C15: 110.4
- C7-C8-N9: 114.3
- C8-N9-C10: 120.0

### O=C[C@H]1CC[C@H]1[C@@H](CNc1nnno1)CC(=O)c1ccccc1

bond: length (Å)
- O1=C2: 1.211
- C2-C3: 1.496
- C3-C4: 1.566
- C4-C5: 1.543
- C5-C6: 1.544
- C6-C7: 1.518
- C7-C8: 1.531
- C8-N9: 1.454
- N9-C10: 1.329
- C10:N11: 1.320
- N11:N12: 1.364
- N12:N13: 1.242
- N13:O14: 1.461
- C7-C15: 1.540
- C15-C16: 1.509
- C16=O17: 1.222
- C16-C18: 1.488
- C18:C19: 1.396
- C19:C20: 1.390
- C20:C21: 1.390
- C21:C22: 1.393
- C22:C23: 1.386
- C6-C3: 1.549
- O14:C10: 1.322
- C23:C18: 1.398

angle: value (degrees)
- O1-C2-C3: 126.2
- C2-C3-C4: 108.1
- C2-C3-C6: 118.0
- C4-C3-C6: 87.3
- C3-C4-C5: 88.4
- C4-C5-C6: 88.3
- C5-C6-C7: 119.8
- C5-C6-C3: 89.0
- C7-C6-C3: 121.8
- C6-C7-C8: 111.8
- C6-C7-C15: 108.5
- C8-C7-C15: 111.8
- C7-C8-N9: 113.7
- C8-N9-C10: 122.5

### O=C[C@H]1CC[C@@H]1[C@@H](CNc1nnno1)CC(=O)c1ccccc1

bond: length (Å)
- O1=C2: 1.209
- C2-C3: 1.494
- C3-C4: 1.556
- C4-C5: 1.543
- C5-C6: 1.548
- C6-C7: 1.517
- C7-C8: 1.530
- C8-N9: 1.458
- N9-C10: 1.342
- C10:N11: 1.315
- N11:N12: 1.366
- N12:N13: 1.243
- N13:O14: 1.457
- C7-C15: 1.525
- C15-C16: 1.518
- C16=O17: 1.219
- C16-C18: 1.490
- C18:C19: 1.397
- C19:C20: 1.386
- C20:C21: 1.393
- C21:C22: 1.390
- C22:C23: 1.390
- C6-C3: 1.540
- O14:C10: 1.321
- C23:C18: 1.396

angle: value (degrees)
- O1-C2-C3: 124.4
- C2-C3-C4: 116.0
- C2-C3-C6: 119.5
- C4-C3-C6: 88.9
- C3-C4-C5: 87.8
- C4-C5-C6: 89.1
- C5-C6-C7: 118.6
- C5-C6-C3: 88.2
- C7-C6-C3: 118.4
- C6-C7-C8: 108.5
- C6-C7-C15: 111.0
- C8-C7-C15: 112.0
- C7-C8-N9: 114.5
- C8-N9-C10: 120.2